Acidities (computed, isolated molecules, 298.15 K, from a machine-learned potential, ±1.9 kJ/mol):

C=C=CCCC#N

ion formed: atom, deprotonation enthalpy (kJ/mol)
C=C=CC[CH-]C#N: C, 1549.9

C=C=CCCC(=O)O

C=C=CCCC(=O)[O-]: O, 1432.3
C=C=CC[CH-]C(=O)O: C, 1526.2